Distorted molecules: calculated positions (nm) and forces (kJ/mol/nm, ±9); atoms in the order of the SMILES, hydrogens last

N#Cc1ccc(/C=N/OC(=O)CBr)cc1

Energy above the relaxed shape: 293.7 kJ/mol

{"atoms": ["N", "C", "C", "C", "C", "C", "C", "N", "O", "C", "O", "C", "Br", "C", "C", "H", "H", "H", "H", "H", "H", "H"],
 "positions": [[0.2773, -0.1494, -0.5439], [0.2318, -0.1161, -0.4304], [0.1824, -0.0715, -0.3118], [0.046, -0.1169, -0.2631], [-0.0027, -0.0811, -0.1486], [0.0721, -0.0002, -0.0656], [0.022, 0.0323, 0.0805], [-0.0852, 0.0073, 0.1009], [-0.1173, 0.0509, 0.2375], [-0.2461, 0.036, 0.2789], [-0.3289, -0.0253, 0.2105], [-0.2728, 0.0831, 0.4181], [-0.2859, 0.2823, 0.4094], [0.2084, 0.0392, -0.0928], [0.2555, 0.0001, -0.2216], [-0.0101, -0.1749, -0.3416], [-0.1013, -0.114, -0.1161], [0.0869, 0.0927, 0.1402], [-0.1794, 0.0614, 0.4794], [-0.3611, 0.0488, 0.4559], [0.2631, 0.0921, -0.0262], [0.3591, 0.0275, -0.246]],
 "forces": [[-2911.0, 2011.0, 7265.0], [3746.0, -2593.0, -9503.0], [-3826.0, -612.0, 3662.0], [2938.0, -1009.0, -6527.0], [-1966.0, 644.0, 2812.0], [2720.0, 1315.0, 3392.0], [14113.0, 3336.0, -6150.0], [-15006.0, -3444.0, 4233.0], [108.0, 643.0, 681.0], [-1769.0, -2693.0, -2758.0], [1341.0, 1550.0, 1599.0], [4182.0, 1748.0, -593.0], [12.0, -707.0, 136.0], [-4354.0, -2837.0, -3319.0], [1845.0, 1293.0, 1271.0], [466.0, 465.0, 1190.0], [230.0, 150.0, -44.0], [502.0, 38.0, 592.0], [-1456.0, 302.0, -470.0], [-2035.0, -934.0, 829.0], [1581.0, 1447.0, 1764.0], [-460.0, -112.0, -66.0]]}

CS(=O)(=O)/C=C/[C@@H](O)CCO

Energy above the relaxed shape: 357.7 kJ/mol

{"atoms": ["C", "S", "O", "O", "C", "C", "C", "O", "C", "C", "O", "H", "H", "H", "H", "H", "H", "H", "H", "H", "H", "H", "H"],
 "positions": [[0.1836, -0.3191, -0.1729], [0.1072, -0.1723, -0.2342], [-0.038, -0.214, -0.2697], [0.1836, -0.1093, -0.3237], [0.0949, -0.0897, -0.0835], [-0.0148, -0.0524, -0.0224], [-0.05, 0.0409, 0.0916], [0.0859, 0.079, 0.1388], [-0.1281, 0.17, 0.0473], [-0.1691, 0.2427, 0.1811], [-0.0728, 0.2868, 0.2608], [0.2775, -0.2952, -0.135], [0.1332, -0.3688, -0.1098], [0.19, -0.3724, -0.2639], [0.1851, -0.047, -0.0488], [-0.1246, -0.1008, -0.0715], [-0.1048, -0.0323, 0.1672], [0.0733, 0.1423, 0.2037], [-0.2206, 0.1265, 0.0064], [-0.0604, 0.217, -0.0067], [-0.2299, 0.3259, 0.1467], [-0.2274, 0.188, 0.2435], [-0.0893, 0.3452, 0.3288]],
 "forces": [[2456.0, 3333.0, -5135.0], [-10190.0, -5968.0, 5353.0], [4475.0, 1260.0, 728.0], [4740.0, 3781.0, -5103.0], [567.0, 1541.0, 237.0], [-6050.0, -1173.0, -1624.0], [2408.0, -1510.0, 470.0], [-1364.0, -2008.0, -1687.0], [-2274.0, -4523.0, 5589.0], [-1817.0, 1509.0, -3547.0], [5437.0, -860.0, -628.0], [1653.0, 405.0, 427.0], [-4040.0, -3079.0, 4457.0], [515.0, -1006.0, -839.0], [1127.0, 238.0, 265.0], [3186.0, 1297.0, 1152.0], [814.0, 1868.0, -1021.0], [-284.0, 1967.0, 1979.0], [325.0, 943.0, -499.0], [2250.0, 2569.0, -2892.0], [-366.0, 312.0, -120.0], [-2345.0, -2482.0, 859.0], [-1225.0, 1587.0, 1579.0]]}